Conformers, computed (gas phase, atoms numbered as in the SMILES, hydrogens last, machine-learned potential, ±0.4 kJ/mol)

C=C[C@@H](S/C=C/c1ccc([N+](=O)[O-])cc1)C(F)F

conformer: shape | ΔE (kJ/mol)
- 1: C1-C2-C3-S4 116°; C2-C3-S4-C5 -70°; C3-S4-C5-C6 -157°; C5-C6-C7-C8 -175°; C9-C10-N11-O12 179° | 0.0
- 2: C1-C2-C3-S4 120°; C2-C3-S4-C5 -159°; C3-S4-C5-C6 150°; C5-C6-C7-C8 -14°; C9-C10-N11-O12 2° | 1.5
- 3: C1-C2-C3-S4 114°; C2-C3-S4-C5 -69°; C3-S4-C5-C6 155°; C5-C6-C7-C8 -12°; C9-C10-N11-O12 1° | 1.8
- 4: C1-C2-C3-S4 -113°; C2-C3-S4-C5 -153°; C3-S4-C5-C6 152°; C5-C6-C7-C8 169°; C9-C10-N11-O12 -179° | 2.9

C=C[C@@H](S/C=C\c1ccc([N+](=O)[O-])cc1)C(F)F

- 1: C1-C2-C3-S4 117°; C2-C3-S4-C5 -69°; C3-S4-C5-C6 172°; C5-C6-C7-C8 20°; C9-C10-N11-O12 2° | 0.0
- 2: C1-C2-C3-S4 16°; C2-C3-S4-C5 61°; C3-S4-C5-C6 162°; C5-C6-C7-C8 -152°; C9-C10-N11-O12 -2° | 0.1
- 3: C1-C2-C3-S4 7°; C2-C3-S4-C5 -155°; C3-S4-C5-C6 165°; C5-C6-C7-C8 26°; C9-C10-N11-O12 -2° | 1.0
- 4: C1-C2-C3-S4 110°; C2-C3-S4-C5 53°; C3-S4-C5-C6 -159°; C5-C6-C7-C8 153°; C9-C10-N11-O12 -179° | 1.5
- 5: C1-C2-C3-S4 -117°; C2-C3-S4-C5 58°; C3-S4-C5-C6 157°; C5-C6-C7-C8 28°; C9-C10-N11-O12 0° | 2.8

C=C(C)[C@@H](O)C(=O)CB(O)O

- 1: C1-C2-C4-O5 -20°; C2-C4-O5-H18 -47°; C2-C4-C6-O7 82°; C4-C6-C8-B9 -86°; C6-C8-B9-O10 55°; hydrogen bond O10-H···O5 1.85 Å | 0.0
- 2: C1-C2-C4-O5 -17°; C2-C4-O5-H18 -54°; C2-C4-C6-O7 89°; C4-C6-C8-B9 128°; C6-C8-B9-O10 31°; hydrogen bond O10-H···O7 1.97 Å | 11.1
- 3: C1-C2-C4-O5 112°; C2-C4-O5-H18 -53°; C2-C4-C6-O7 42°; C4-C6-C8-B9 85°; C6-C8-B9-O10 114°; hydrogen bond O11-H···O5 1.88 Å | 13.4
- 4: C1-C2-C4-O5 -5°; C2-C4-O5-H18 -165°; C2-C4-C6-O7 107°; C4-C6-C8-B9 -127°; C6-C8-B9-O10 -34°; hydrogen bond O10-H···O7 2.02 Å | 15.4
- 5: C1-C2-C4-O5 118°; C2-C4-O5-H18 -58°; C2-C4-C6-O7 76°; C4-C6-C8-B9 129°; C6-C8-B9-O10 -152°; hydrogen bond O11-H···O7 1.97 Å | 16.5

CC(C)n1ncc(C[C@@H]2CC[C@@H](Br)[C@@H]2C(C)(C)C)n1

- 1: C1-C2-N4-N5 56°; C6-C7-C8-C9 -75°; C7-C8-C9-C10 -59°; C12-C14-C15-C16 -179° | 0.0
- 2: C1-C2-N4-N5 64°; C6-C7-C8-C9 -79°; C7-C8-C9-C10 -61°; C12-C14-C15-C16 -179° | 0.1
- 3: C1-C2-N4-N5 52°; C6-C7-C8-C9 110°; C7-C8-C9-C10 -62°; C12-C14-C15-C16 -56° | 0.7
- 4: C1-C2-N4-N5 75°; C6-C7-C8-C9 117°; C7-C8-C9-C10 -60°; C12-C14-C15-C16 -180° | 0.7
- 5: C1-C2-N4-N5 -110°; C6-C7-C8-C9 -92°; C7-C8-C9-C10 41°; C12-C14-C15-C16 83° | 3.1